# Computed acidities (gas phase, 298.15 K, ±2 kJ/mol)

## CC(=O)CC1NC(=O)NC1=O

ion formed: atom; deprotonation enthalpy (kJ/mol)
- CC(=O)CC1NC(=O)[N-]C1=O: N; 1418.4
- CC(=O)CC1[N-]C(=O)NC1=O: N; 1441.3
- CC(=O)[CH-]C1NC(=O)NC1=O: C; 1447.5
- [CH2-]C(=O)CC1NC(=O)NC1=O: C; 1456.2
- CC(=O)C[c-]1[nH]c(=O)[nH]c1=O: C; 1476.0

## COCNS(=O)(=O)CO

- COC[N-]S(=O)(=O)CO: N; 1414.2
- COCNS(=O)(=O)C[O-]: O; 1445.5
- COCNS(=O)(=O)[CH-]O: C; 1548.2

## CS(=O)(=O)C1CC(=O)N(CO)C1

- CS(=O)(=O)C1CC(=O)N(C[O-])C1: O; 1450.7
- CS(=O)(=O)C1[CH-]C(=O)N(CO)C1: C; 1450.9
- [CH2-]S(=O)(=O)C1CC(=O)N(CO)C1: C; 1473.0
- CS(=O)(=O)[C-]1CC(=O)N(CO)C1: C; 1488.6

## COP(=O)(CC(=O)NCS)OC

- COP(=O)(CC(=O)NC[S-])OC: S; 1425.9
- COP(=O)(CC(=O)[N-]CS)OC: N; 1439.3
- COP(=O)([CH-]C(=O)NCS)OC: C; 1448.9

## O=C(CCO)OCCO

- O=C(CC[O-])OCCO: O; 1473.3
- O=C(CCO)OCC[O-]: O; 1483.0
- O=C([CH-]CO)OCCO: C; 1483.3

## COC(=O)c1cccc(NCC(F)(F)F)c1

- COC(=O)c1cccc([N-]CC(F)(F)F)c1: N; 1455.7

## COc1cc2cccc(S)c2[nH]1

- COc1cc2cccc([S-])c2[nH]1: S; 1406.2
- COc1cc2cccc(S)c2[n-]1: N; 1418.6

## O=[N+]([O-])c1cccc2ccc(S)cc12

- O=[N+]([O-])c1cccc2ccc([S-])cc12: S; 1374.4

## COCC(=O)NCC(=O)O

- COCC(=O)NCC(=O)[O-]: O; 1388.0
- COCC(=O)[N-]CC(=O)O: N; 1413.9
- CO[CH-]C(=O)NCC(=O)O: C; 1481.8
- COCC(=O)N[CH-]C(=O)O: C; 1490.3

## OCCCCS

- OCCCC[S-]: S; 1466.4
- [O-]CCCCS: O; 1547.6